# Conformers of C=CC[C@@H]1CNC1=O (calculated, isolated molecules, atoms numbered as in the SMILES, hydrogens last, machine-learned potential, ±0.004 eV)

conformer: shape | ΔE (eV)
1: C1-C2-C3-C4 -116°; C2-C3-C4-C5 52° | 0.000
2: C1-C2-C3-C4 115°; C2-C3-C4-C5 -75° | 0.007
3: C1-C2-C3-C4 0°; C2-C3-C4-C5 -74° | 0.014
4: C1-C2-C3-C4 -117°; C2-C3-C4-C5 -73° | 0.032
5: C1-C2-C3-C4 99°; C2-C3-C4-C5 43° | 0.049